Calculated geometry and vibrations (isolated molecules, Å, at the energy minimum):

CSc1ccc2nc[nH]c2c1, C8H8N2S:

Vibrational wavenumbers, cm⁻¹: 29, 94, 161, 190, 241, 250, 335, 382, 432, 447, 452, 596, 628, 649, 705, 733, 773, 802, 834, 872, 878, 928, 947, 971, 976, 993, 1087, 1104, 1138, 1209, 1254, 1298, 1324, 1354, 1355, 1403, 1474, 1479, 1490, 1512, 1533, 1616, 1664, 3048, 3142, 3146, 3188, 3198, 3211, 3252, 3682
Zero-point energy: 92.1 kcal/mol
Entropy at 298.15 K (vibrations below 60 cm^-1 counted as 60): 403.2 J/(mol K)
Rotational constants (GHz): 2.828, 0.560, 0.495

19
C8H8N2S
C -1.5019 -1.4167 -2.8536
S -2.2799 -0.2515 -1.7131
C -0.8974 0.1407 -0.6788
C 0.1978 0.8605 -1.2035
C 1.2811 1.2062 -0.4173
C 1.2553 0.8406 0.9307
N 2.1910 1.0693 1.9283
C 1.6691 0.5267 2.9937
N 0.4474 -0.0507 2.7750
C 0.1528 0.1397 1.4426
C -0.9357 -0.2331 0.6577
H -2.2791 -1.7397 -3.5427
H -0.7044 -0.9377 -3.4155
H -1.1147 -2.2775 -2.3146
H 0.1712 1.1529 -2.2441
H 2.1185 1.7566 -0.8204
H 2.1273 0.5147 3.9685
H -0.1212 -0.5139 3.4583
H -1.7772 -0.7870 1.0488

C#C[C@@H]1CC[C@H](c2ccccc2)C1, C13H14:

Vibrational wavenumbers, cm⁻¹: 36, 45, 103, 143, 173, 230, 280, 306, 322, 412, 434, 519, 541, 551, 623, 630, 640, 645, 713, 720, 765, 772, 814, 861, 873, 921, 929, 938, 977, 990, 996, 1005, 1018, 1030, 1052, 1065, 1103, 1108, 1169, 1173, 1182, 1202, 1220, 1236, 1264, 1303, 1313, 1330, 1337, 1344, 1354, 1369, 1393, 1488, 1492, 1497, 1509, 1534, 1632, 1653, 2165, 3040, 3043, 3055, 3066, 3078, 3110, 3117, 3123, 3163, 3168, 3183, 3193, 3206, 3462
Zero-point energy: 145.0 kcal/mol
Entropy at 298.15 K (vibrations below 60 cm^-1 counted as 60): 436.8 J/(mol K)
Rotational constants (GHz): 1.645, 0.516, 0.436

27
C13H14
C 3.5559 0.5349 -0.2499
C 2.7883 0.4522 0.6775
C 1.8355 0.3355 1.7829
C 1.4874 -1.1388 2.0477
C 0.4754 -1.4429 0.9513
C -0.4407 -0.2043 0.9417
C -1.1184 0.0369 -0.3807
C -0.3712 0.3574 -1.5180
C -0.9952 0.5691 -2.7402
C -2.3796 0.4651 -2.8488
C -3.1319 0.1467 -1.7260
C -2.5022 -0.0647 -0.5021
C 0.4678 0.9638 1.4204
H 4.2422 0.6119 -1.0560
H 2.2704 0.8134 2.6605
H 1.0157 -1.2175 3.0298
H 2.3625 -1.7852 2.0328
H 0.9910 -1.5269 -0.0069
H -0.0814 -2.3644 1.1135
H -1.2208 -0.3587 1.6898
H 0.7062 0.4450 -1.4421
H -0.4023 0.8181 -3.6095
H -2.8643 0.6312 -3.8005
H -4.2075 0.0650 -1.7987
H -3.0940 -0.3098 0.3709
H 0.0361 1.4352 2.3024
H 0.5749 1.7317 0.6580

C[C@@H]1CCN(C(=O)O)C1, C6H11NO2:

Vibrational wavenumbers, cm⁻¹: 45, 122, 164, 176, 204, 237, 314, 390, 434, 532, 539, 596, 660, 783, 800, 854, 892, 945, 960, 977, 1007, 1089, 1124, 1165, 1176, 1198, 1231, 1257, 1273, 1286, 1313, 1342, 1366, 1383, 1409, 1421, 1493, 1500, 1506, 1508, 1528, 1538, 1793, 3018, 3031, 3034, 3041, 3048, 3106, 3110, 3113, 3115, 3120, 3813
Zero-point energy: 108.8 kcal/mol
Entropy at 298.15 K (vibrations below 60 cm^-1 counted as 60): 387.9 J/(mol K)
Rotational constants (GHz): 3.601, 1.053, 0.846

20
C6H11NO2
C -1.7378 0.1969 1.8581
C -0.4090 0.0128 1.1517
C 0.2749 1.3142 0.7298
C 1.3090 0.8601 -0.2932
N 0.6593 -0.2961 -0.9028
C 1.1136 -0.8164 -2.0529
O 2.0901 -0.4338 -2.6642
O 0.3384 -1.8504 -2.4764
C -0.5204 -0.7432 -0.1713
H -1.6124 0.7493 2.7886
H -2.4312 0.7535 1.2261
H -2.1961 -0.7623 2.0975
H 0.2774 -0.5388 1.8000
H -0.4589 1.9678 0.2527
H 0.7184 1.8522 1.5651
H 1.5394 1.6061 -1.0500
H 2.2456 0.5627 0.1827
H 0.7528 -2.1472 -3.2933
H -0.5173 -1.8239 -0.0475
H -1.4360 -0.4635 -0.7008

CCCOC(=O)/C=C\C(F)(F)F, C7H9F3O2:

Vibrational wavenumbers, cm⁻¹: 17, 42, 62, 75, 93, 156, 187, 216, 262, 273, 308, 367, 439, 462, 523, 540, 598, 620, 704, 759, 786, 824, 855, 902, 923, 933, 1003, 1012, 1094, 1139, 1161, 1182, 1201, 1224, 1279, 1289, 1314, 1351, 1387, 1417, 1423, 1443, 1488, 1505, 1518, 1518, 1703, 1784, 3043, 3048, 3060, 3090, 3115, 3120, 3134, 3198, 3213
Zero-point energy: 99.2 kcal/mol
Entropy at 298.15 K (vibrations below 60 cm^-1 counted as 60): 467.9 J/(mol K)
Rotational constants (GHz): 1.208, 0.694, 0.510

21
C7H9F3O2
C -1.8161 -1.9754 0.1193
C -1.6504 -0.9538 1.2347
C -0.2043 -0.6932 1.5789
O 0.4191 -0.1333 0.4051
C 1.6965 0.2079 0.5434
O 2.3562 0.0287 1.5371
C 2.2687 0.8270 -0.6815
C 1.6439 1.5466 -1.6136
C 0.1888 1.9208 -1.6632
F -0.2808 2.3691 -0.4981
F -0.5907 0.9113 -2.0581
F 0.0255 2.9092 -2.5548
H -1.3592 -2.9268 0.3938
H -2.8686 -2.1564 -0.0898
H -1.3451 -1.6250 -0.7968
H -2.1210 -0.0100 0.9561
H -2.1438 -1.3013 2.1440
H 0.3234 -1.6096 1.8441
H -0.0942 0.0145 2.3987
H 3.3382 0.6958 -0.7631
H 2.2140 1.9538 -2.4362

CC(=O)NCOC(=O)NCS, C5H10N2O3S:

Vibrational wavenumbers, cm⁻¹: 31, 40, 44, 64, 78, 106, 143, 196, 265, 304, 349, 354, 412, 480, 513, 532, 610, 614, 656, 688, 727, 796, 802, 872, 929, 998, 1006, 1060, 1076, 1120, 1161, 1182, 1252, 1283, 1314, 1341, 1343, 1404, 1438, 1467, 1478, 1485, 1496, 1538, 1559, 1768, 1772, 2706, 3056, 3105, 3116, 3133, 3167, 3170, 3197, 3639, 3646
Zero-point energy: 103.0 kcal/mol
Entropy at 298.15 K (vibrations below 60 cm^-1 counted as 60): 477.2 J/(mol K)
Rotational constants (GHz): 2.816, 0.353, 0.347

21
C5H10N2O3S
C -0.6305 3.3328 1.2720
C 0.3860 2.2471 1.5133
O 1.5613 2.4778 1.7120
N -0.1167 0.9705 1.4884
C 0.7399 -0.1600 1.5262
O 1.1692 -0.5801 0.2164
C 0.1789 -1.0865 -0.5378
O -0.9765 -1.1903 -0.1777
N 0.6374 -1.4404 -1.7655
C -0.2161 -2.2006 -2.6354
S -0.4266 -3.9530 -2.1877
H -1.6359 3.0302 1.5564
H -0.6286 3.5793 0.2108
H -0.3372 4.2168 1.8286
H -1.0659 0.8150 1.1979
H 1.6546 0.1091 2.0390
H 0.2328 -0.9926 2.0031
H 1.6338 -1.5406 -1.8535
H -1.1922 -1.7291 -2.6642
H 0.2094 -2.1980 -3.6344
H -1.1773 -3.7074 -1.1077

COC(=O)C1(C(=O)N[C@@H]2C[C@@H]3CCCC[C@H]3CN2)CC1, C15H24N2O3:

Vibrational wavenumbers, cm⁻¹: 25, 36, 45, 57, 93, 118, 127, 148, 155, 167, 213, 229, 252, 267, 312, 314, 320, 334, 342, 374, 392, 400, 419, 443, 465, 493, 502, 550, 561, 639, 649, 753, 766, 768, 776, 806, 827, 841, 858, 864, 877, 894, 912, 929, 938, 958, 974, 996, 1013, 1023, 1030, 1054, 1069, 1075, 1083, 1095, 1099, 1114, 1128, 1131, 1160, 1164, 1186, 1189, 1192, 1197, 1222, 1226, 1238, 1257, 1270, 1284, 1298, 1316, 1317, 1335, 1340, 1353, 1365, 1373, 1382, 1387, 1391, 1393, 1400, 1406, 1409, 1448, 1480, 1484, 1488, 1491, 1492, 1492, 1495, 1497, 1506, 1509, 1510, 1596, 1702, 1763, 2958, 2981, 3002, 3009, 3011, 3016, 3021, 3028, 3030, 3059, 3062, 3069, 3073, 3075, 3078, 3088, 3154, 3164, 3164, 3183, 3262, 3274, 3496, 3556
Zero-point energy: 242.9 kcal/mol
Entropy at 298.15 K (vibrations below 60 cm^-1 counted as 60): 582.8 J/(mol K)
Rotational constants (GHz): 0.954, 0.135, 0.133

44
C15H24N2O3
C 0.5536 5.2711 -3.8298
O 0.6836 3.8475 -3.9312
C 0.3236 3.1751 -2.8296
O -0.0730 3.7428 -1.8342
C 0.4679 1.7076 -2.9970
C 0.1468 0.7508 -1.8740
O 0.2513 -0.4568 -2.0722
N -0.2304 1.2813 -0.7005
C -0.6063 0.4667 0.4412
C 0.5958 -0.2686 1.0347
C 0.1657 -1.1066 2.2329
C 1.3248 -1.8819 2.8474
C 0.8638 -2.7145 4.0392
C -0.2742 -3.6523 3.6477
C -1.4327 -2.8796 3.0250
C -0.9710 -2.0477 1.8349
C -2.1116 -1.2420 1.2195
N -1.7144 -0.4113 0.0876
C 1.5842 1.2164 -3.9176
C 0.1874 1.1406 -4.3873
H 0.8881 5.6584 -4.7850
H 1.1728 5.6496 -3.0215
H -0.4818 5.5425 -3.6449
H -0.3635 2.2814 -0.6767
H -0.9842 1.1636 1.1950
H 1.3556 0.4590 1.3316
H 1.0279 -0.9112 0.2648
H -0.2317 -0.4284 3.0032
H 1.7504 -2.5412 2.0833
H 2.1167 -1.1912 3.1463
H 1.6991 -3.2832 4.4505
H 0.5175 -2.0429 4.8308
H 0.0977 -4.3830 2.9233
H -0.6172 -4.2150 4.5173
H -2.2251 -3.5650 2.7146
H -1.8686 -2.2115 3.7762
H -0.5835 -2.7277 1.0636
H -2.5350 -0.5864 1.9892
H -2.9132 -1.9047 0.8903
H -1.3942 -1.0034 -0.6722
H 2.0451 0.2990 -3.5876
H 2.2241 1.9790 -4.3305
H -0.2885 0.1730 -4.3709
H -0.1435 1.8508 -5.1274